**Electron affinities of radicals, calculated (isolated molecules, 298.15 K, machine-learned potential, ±0.6 kcal/mol)**

radical,anion,electron affinity (kcal/mol)
C(#CN1CCC2CCCCC21)C1CCC[N]C1,C(#CN1CCC2CCCCC21)C1CCC[N-]C1,20.1
C(=CC12CCCCC1CCCC2)C1CCCC[N]1,C(=CC12CCCCC1CCCC2)C1CCCC[N-]1,23.9
C(#CC1CSCCC2CCC[N]C2C1)c1cccnc1,C(#CC1CSCCC2CCC[N-]C2C1)c1cccnc1,30.9
C(#CN1CCCSC1)c1cncc2c1[N]N=C2,C(#CN1CCCSC1)c1cncc2cn[n-]c12,71.9
C(#Cc1cccc2c1[N]C=N2)COc1cnccn1,C(#Cc1cccc2nc[n-]c12)COc1cnccn1,78.3
C(#Cc1ccns1)C1=N[N]C=N1,C(#Cc1ccns1)c1nc[n-]n1,86.8